Reaction thermochemistry (calculated, gas phase, 298.15 K, from a machine-learned potential, ±0.8 kcal/mol)

| reaction | reaction enthalpy (kcal/mol) | ΔG (kcal/mol) |
| --- | --- | --- |
| Clc1cccnc1-c1ccccc1 + O[N+](=O)[O-] ⇌ O=[N+]([O-])c1ccc(Cl)c(-c2ccccc2)n1 + O | -28.2 | -26.8 |
| Clc1cccnc1-c1ccccc1 + ClCl ⇌ Clc1cnc(-c2ccccc2)c(Cl)c1 + Cl | -27.9 | -27.4 |
| Clc1cccnc1-c1ccccc1 + ClCl ⇌ Clc1ccccc1-c1ncccc1Cl + Cl | -28.5 | -27.8 |
| Clc1cccnc1-c1ccccc1 + O[N+](=O)[O-] ⇌ O=[N+]([O-])c1ccnc(-c2ccccc2)c1Cl + O | -21.6 | -20.3 |